Computed conformers of CCCC(=O)/C=C/CS(C)(=O)=O (isolated molecules, atoms numbered as in the SMILES, hydrogens last, ±0.004 eV):

| conformer | shape | ΔE (eV) |
| --- | --- | --- |
| 1 | C1-C2-C3-C4 179°; C2-C3-C4-O5 -1°; C3-C4-C6-C7 0°; C6-C7-C8-S9 -118°; C7-C8-S9-C10 67° | 0.000 |
| 2 | C1-C2-C3-C4 72°; C2-C3-C4-O5 9°; C3-C4-C6-C7 -1°; C6-C7-C8-S9 117°; C7-C8-S9-C10 -67° | 0.004 |
| 3 | C1-C2-C3-C4 -178°; C2-C3-C4-O5 97°; C3-C4-C6-C7 -3°; C6-C7-C8-S9 -116°; C7-C8-S9-C10 68° | 0.017 |
| 4 | C1-C2-C3-C4 72°; C2-C3-C4-O5 8°; C3-C4-C6-C7 -174°; C6-C7-C8-S9 124°; C7-C8-S9-C10 -62° | 0.039 |
| 5 | C1-C2-C3-C4 179°; C2-C3-C4-O5 -1°; C3-C4-C6-C7 180°; C6-C7-C8-S9 -86°; C7-C8-S9-C10 -55° | 0.043 |